Electron affinities of radicals, computed (isolated molecules, 298.15 K, machine-learned potential, ±2 kJ/mol)

{"radical": "C#Cc1cc2ccc([NH])cc2o1", "anion": "C#Cc1cc2ccc([NH-])cc2o1", "electron_affinity_kj_per_mol": 187.7}
{"radical": "C#Cc1cc2ccc(OC([CH2])=O)cc2o1", "anion": "C#Cc1cc2ccc(OC([CH2-])=O)cc2o1", "electron_affinity_kj_per_mol": 225.2}
{"radical": "C#Cc1cc2ccc([O])cc2o1", "anion": "C#Cc1cc2ccc([O-])cc2o1", "electron_affinity_kj_per_mol": 238.1}
{"radical": "[C]#Cc1cc2ccc(N(C)C)cc2o1", "anion": "[C-]#Cc1cc2ccc(N(C)C)cc2o1", "electron_affinity_kj_per_mol": 291.6}
{"radical": "[C]#Cc1cc2ccc(N)cc2o1", "anion": "[C-]#Cc1cc2ccc(N)cc2o1", "electron_affinity_kj_per_mol": 294.9}
{"radical": "[C]#Cc1cc2ccc(OC)cc2o1", "anion": "[C-]#Cc1cc2ccc(OC)cc2o1", "electron_affinity_kj_per_mol": 305.2}
{"radical": "[C]#Cc1cc2ccc(O)cc2o1", "anion": "[C-]#Cc1cc2ccc(O)cc2o1", "electron_affinity_kj_per_mol": 311.3}
{"radical": "[C]#Cc1cc2ccc(SC)cc2o1", "anion": "[C-]#Cc1cc2ccc(SC)cc2o1", "electron_affinity_kj_per_mol": 320.4}
{"radical": "[C]#Cc1cc2ccc(OC(C)=O)cc2o1", "anion": "[C-]#Cc1cc2ccc(OC(C)=O)cc2o1", "electron_affinity_kj_per_mol": 327.9}
{"radical": "[C]#Cc1cc2ccc(F)cc2o1", "anion": "[C-]#Cc1cc2ccc(F)cc2o1", "electron_affinity_kj_per_mol": 330.5}
{"radical": "[C]#Cc1cc2ccc([N+](=O)[O-])cc2o1", "anion": "[C-]#Cc1cc2ccc([N+](=O)[O-])cc2o1", "electron_affinity_kj_per_mol": 377.2}